Relaxed molecules: calculated positions (pm); atoms in the order of the SMILES, hydrogens last

atom	x (pm)	y (pm)	z (pm)
C1	282.5	-383.7	147.4
O2	223.5	-266.5	204.7
C3	165.6	-184.7	115.7
O4	160.3	-206.5	-2.4
C5	113.7	-59.3	183.2
N6	-2.3	-8.7	113.6
C7	19.6	79.1	24.3
C8	-87.5	136.3	-57.8
C9	-220.4	95.7	-42.2
C10	-320.3	151.0	-120.5
C11	-285.4	246.9	-214.5
F12	-382.2	300.5	-290.5
C13	-155.2	289.2	-232.9
C14	-56.2	232.7	-153.3
H15	206.4	-444.2	98.8
H16	327.3	-437.3	230.2
H17	357.9	-356.0	74.2
H18	88.2	-82.7	286.2
H19	197.3	11.8	183.8
H20	120.7	116.6	4.1
H21	-243.3	20.5	31.9
H22	-423.6	121.4	-110.5
H23	-132.9	364.1	-307.5
H24	46.7	264.1	-165.9

SMILES: COC(=O)C/N=C/c1ccc(F)cc1

atom	x (pm)	y (pm)	z (pm)
C1	-216.4	-111.0	169.9
C2	-91.4	-86.0	208.4
C3	30.2	-126.3	131.4
C4	103.5	-5.4	72.5
N5	25.8	64.1	-28.1
C6	-39.0	179.9	-1.1
O7	-105.8	241.8	-81.8
C8	12.9	8.1	-161.1
C9	111.1	69.0	-258.1
F10	240.7	36.5	-219.0
H11	-301.3	-77.7	228.0
H12	-237.0	-166.1	79.0
H13	-74.5	-30.0	299.8
H14	100.1	-179.4	196.3
H15	2.2	-195.0	51.4
H16	126.4	65.8	151.9
H17	198.1	-36.2	28.2
H18	-24.6	213.5	102.5
H19	-88.0	27.2	-197.4
H20	28.8	-99.5	-155.6
H21	102.4	177.3	-258.7
H22	95.9	29.6	-358.6

SMILES: C=CCCN(C=O)CCF

atom	x (pm)	y (pm)	z (pm)
C1	204.2	214.2	-102.8
C2	104.2	197.9	9.2
O3	65.0	293.7	73.6
N4	58.9	71.3	34.6
C5	103.3	-49.8	-30.7
C6	-15.6	-128.9	-82.6
N7	-108.8	-150.9	27.6
N8	-211.4	-240.4	-3.0
O9	-189.9	-321.0	-91.9
O10	-312.4	-234.0	64.7
C11	-154.5	-29.3	94.9
C12	-33.3	47.7	143.7
H13	296.0	159.2	-82.1
H14	227.0	319.9	-110.7
H15	164.2	179.1	-197.9
H16	158.9	-111.7	40.5
H17	168.9	-26.4	-113.8
H18	17.0	-225.2	-120.3
H19	-64.9	-74.1	-163.6
H20	-213.4	32.1	26.1
H21	-217.1	-57.9	178.7
H22	16.9	-9.5	222.1
H23	-63.5	143.9	183.7

SMILES: CC(=O)N1CCN([N+](=O)[O-])CC1